Computed geometry of Cc1nc(B(O)O)[nH]c1C(C)(C)C, C8H15BN2O2 (gas phase, Å, at the energy minimum):

28
C8H15BN2O2
C 1.176 1.982 -1.046
H 3.394 0.408 -0.712
C 1.208 -0.232 -2.173
C -0.284 0.273 1.345
H 0.262 2.257 -1.572
H -0.270 1.358 3.156
H 0.317 0.033 -2.745
H 1.199 2.527 -0.104
H -1.039 -1.100 -1.398
H 2.073 0.077 -2.759
N -0.962 -0.738 -0.465
H 2.601 -0.970 0.067
H -4.346 -2.817 -0.711
C 0.444 1.038 2.400
C 0.059 0.035 0.026
H 1.250 -1.317 -2.065
H 2.619 0.605 0.861
H 0.941 1.921 2.001
O -3.995 -1.865 1.503
C 2.540 0.105 -0.103
H 2.029 2.303 -1.645
C 1.234 0.468 -0.815
N -1.475 -0.340 1.637
O -3.511 -2.347 -0.764
C -1.870 -0.948 0.526
B -3.185 -1.757 0.420
H 1.198 0.424 2.892
H -3.609 -1.383 2.243

Rotational constants (GHz): 1.409, 0.480, 0.390